# Deprotonation enthalpies, calculated (isolated molecules, 298.15 K, machine-learned potential, ±0.02 eV)

## CN(C)CC(N)CN

ion formed: atom | deprotonation enthalpy (eV)
CN(C)CC([NH-])CN: N | 16.858
CN(C)CC(N)C[NH-]: N | 16.990

## O=CC=CC(O)CCl

O=CC=CC([O-])CCl: O | 15.242